Reaction energies, computed (gas phase, 298.15 K, from a machine-learned potential, ±0.03 eV):

reaction	type	reaction enthalpy (eV)	ΔG (eV)
CCc1ccnnc1 + nitric acid, O[N+](=O)[O-] -> CCc1ccnnc1[N+](=O)[O-] + water, O	nitration of the aromatic ring with nitric acid	-1.092	-1.022
CCc1ccoc1CN + chlorine, ClCl -> CC(Cl)c1ccoc1CN + hydrogen chloride, Cl	chlorination of a saturated carbon	-1.315	-1.276
CCc1cnc(C)nn1 + chlorine, ClCl -> CCc1cnc(CCl)nn1 + hydrogen chloride, Cl	chlorination of a saturated carbon	-1.072	-1.038
CCc1cnn(CO)c1 -> CCc1cnn(C=O)c1 + hydrogen, [H][H]	loss of hydrogen from the alcohol	0.446	0.094
CCc1cnncc1C + methane, C -> ethane, CC + Cc1cnncc1C	exchange of groups with methane	0.088	0.065